Conformers (computed, gas phase, atoms numbered as in the SMILES, hydrogens last, ±0.004 eV)

COC(=O)CC(C=O)C=O

{"conformer": "1", "shape": "C1-O2-C3-O4 -1°; O2-C3-C5-C6 -167°; C3-C5-C6-C7 -63°; C5-C6-C7-O8 173°; C5-C6-C9-O10 18°", "energy_above_the_lowest_ev": 0.000}
{"conformer": "2", "shape": "C1-O2-C3-O4 0°; O2-C3-C5-C6 179°; C3-C5-C6-C7 -64°; C5-C6-C7-O8 -28°; C5-C6-C9-O10 27°", "energy_above_the_lowest_ev": 0.017}
{"conformer": "3", "shape": "C1-O2-C3-O4 -1°; O2-C3-C5-C6 176°; C3-C5-C6-C7 163°; C5-C6-C7-O8 -7°; C5-C6-C9-O10 -121°", "energy_above_the_lowest_ev": 0.059}
{"conformer": "4", "shape": "C1-O2-C3-O4 3°; O2-C3-C5-C6 25°; C3-C5-C6-C7 -70°; C5-C6-C7-O8 169°; C5-C6-C9-O10 11°", "energy_above_the_lowest_ev": 0.070}

COC(=O)C[C@@H](C=O)CF

{"conformer": "1", "shape": "C1-O2-C3-O4 0°; O2-C3-C5-C6 -161°; C3-C5-C6-C7 -58°; C5-C6-C7-O8 152°; C5-C6-C9-F10 58°", "energy_above_the_lowest_ev": 0.000}
{"conformer": "2", "shape": "C1-O2-C3-O4 -1°; O2-C3-C5-C6 -164°; C3-C5-C6-C7 66°; C5-C6-C7-O8 11°; C5-C6-C9-F10 177°", "energy_above_the_lowest_ev": 0.006}
{"conformer": "3", "shape": "C1-O2-C3-O4 1°; O2-C3-C5-C6 157°; C3-C5-C6-C7 -61°; C5-C6-C7-O8 -11°; C5-C6-C9-F10 162°", "energy_above_the_lowest_ev": 0.007}
{"conformer": "4", "shape": "C1-O2-C3-O4 0°; O2-C3-C5-C6 -177°; C3-C5-C6-C7 66°; C5-C6-C7-O8 168°; C5-C6-C9-F10 -54°", "energy_above_the_lowest_ev": 0.025}
{"conformer": "5", "shape": "C1-O2-C3-O4 3°; O2-C3-C5-C6 29°; C3-C5-C6-C7 61°; C5-C6-C7-O8 -7°; C5-C6-C9-F10 -61°", "energy_above_the_lowest_ev": 0.043}

COC(=O)C[C@@H](C=O)OC(C)=O

{"conformer": "1", "shape": "C1-O2-C3-O4 1°; O2-C3-C5-C6 -165°; C3-C5-C6-C7 -58°; C5-C6-C7-O8 -59°; C5-C6-O9-C10 169°", "energy_above_the_lowest_ev": 0.000}
{"conformer": "2", "shape": "C1-O2-C3-O4 -1°; O2-C3-C5-C6 165°; C3-C5-C6-C7 168°; C5-C6-C7-O8 -43°; C5-C6-O9-C10 158°", "energy_above_the_lowest_ev": 0.022}
{"conformer": "3", "shape": "C1-O2-C3-O4 0°; O2-C3-C5-C6 -158°; C3-C5-C6-C7 70°; C5-C6-C7-O8 -11°; C5-C6-O9-C10 83°", "energy_above_the_lowest_ev": 0.050}
{"conformer": "4", "shape": "C1-O2-C3-O4 0°; O2-C3-C5-C6 -180°; C3-C5-C6-C7 69°; C5-C6-C7-O8 106°; C5-C6-O9-C10 170°", "energy_above_the_lowest_ev": 0.059}

COC(=O)C[C@@H](C=O)[S@@](C)=O

{"conformer": "1", "shape": "C1-O2-C3-O4 -1°; O2-C3-C5-C6 -179°; C3-C5-C6-C7 73°; C5-C6-C7-O8 26°; C5-C6-S9-C10 -59°", "energy_above_the_lowest_ev": 0.000}
{"conformer": "2", "shape": "C1-O2-C3-O4 -1°; O2-C3-C5-C6 170°; C3-C5-C6-C7 59°; C5-C6-C7-O8 -155°; C5-C6-S9-C10 -180°", "energy_above_the_lowest_ev": 0.031}
{"conformer": "3", "shape": "C1-O2-C3-O4 -2°; O2-C3-C5-C6 165°; C3-C5-C6-C7 140°; C5-C6-C7-O8 -6°; C5-C6-S9-C10 66°", "energy_above_the_lowest_ev": 0.044}
{"conformer": "4", "shape": "C1-O2-C3-O4 1°; O2-C3-C5-C6 -178°; C3-C5-C6-C7 75°; C5-C6-C7-O8 122°; C5-C6-S9-C10 -62°", "energy_above_the_lowest_ev": 0.058}
{"conformer": "5", "shape": "C1-O2-C3-O4 -1°; O2-C3-C5-C6 -158°; C3-C5-C6-C7 70°; C5-C6-C7-O8 0°; C5-C6-S9-C10 79°", "energy_above_the_lowest_ev": 0.066}

COC(=O)C[C@@H](C=O)[S@](C)=O

{"conformer": "1", "shape": "C1-O2-C3-O4 -1°; O2-C3-C5-C6 -169°; C3-C5-C6-C7 73°; C5-C6-C7-O8 13°; C5-C6-S9-C10 -67°", "energy_above_the_lowest_ev": 0.000}
{"conformer": "2", "shape": "C1-O2-C3-O4 -1°; O2-C3-C5-C6 169°; C3-C5-C6-C7 63°; C5-C6-C7-O8 -164°; C5-C6-S9-C10 159°", "energy_above_the_lowest_ev": 0.005}
{"conformer": "3", "shape": "C1-O2-C3-O4 1°; O2-C3-C5-C6 -174°; C3-C5-C6-C7 72°; C5-C6-C7-O8 143°; C5-C6-S9-C10 159°", "energy_above_the_lowest_ev": 0.033}
{"conformer": "4", "shape": "C1-O2-C3-O4 -1°; O2-C3-C5-C6 159°; C3-C5-C6-C7 162°; C5-C6-C7-O8 3°; C5-C6-S9-C10 -77°", "energy_above_the_lowest_ev": 0.046}

COC(=O)C[C@@H](C=O)[Si](C)(C)C

{"conformer": "1", "shape": "C1-O2-C3-O4 -1°; O2-C3-C5-C6 -170°; C3-C5-C6-C7 65°; C5-C6-C7-O8 24°; C5-C6-Si9-C10 -56°", "energy_above_the_lowest_ev": 0.000}
{"conformer": "2", "shape": "C1-O2-C3-O4 -1°; O2-C3-C5-C6 156°; C3-C5-C6-C7 154°; C5-C6-C7-O8 15°; C5-C6-Si9-C10 -70°", "energy_above_the_lowest_ev": 0.021}
{"conformer": "3", "shape": "C1-O2-C3-O4 2°; O2-C3-C5-C6 21°; C3-C5-C6-C7 59°; C5-C6-C7-O8 19°; C5-C6-Si9-C10 -179°", "energy_above_the_lowest_ev": 0.066}
{"conformer": "4", "shape": "C1-O2-C3-O4 -1°; O2-C3-C5-C6 170°; C3-C5-C6-C7 60°; C5-C6-C7-O8 -160°; C5-C6-Si9-C10 50°", "energy_above_the_lowest_ev": 0.079}
{"conformer": "5", "shape": "C1-O2-C3-O4 1°; O2-C3-C5-C6 90°; C3-C5-C6-C7 63°; C5-C6-C7-O8 -152°; C5-C6-Si9-C10 51°", "energy_above_the_lowest_ev": 0.115}